# Tautomers (calculated, isolated molecules, 298.15 K, ±1.7 kJ/mol)

tautomer A,tautomer B,ΔH (A to B) (kJ/mol),ΔG (A to B) (kJ/mol),B at equilibrium (%)
O=CCNC(=O)OCF,OC=CN=C(O)OCF,94.6,97.0,<1
O=CCNC(=O)OCF,O=C(NC=CO)OCF,20.9,19.6,<1
O=CCNC(=O)OCF,O=CCN=C(O)OCF,83.7,86.7,<1